# Calculated bonds broken and formed (isolated molecules, 298.15 K, bond dissociation enthalpies in kcal/mol, machine-learned potential, ±0.5 kcal/mol)

C=CCSCC(C)=O + OO (hydrogen peroxide) -> C=CO (vinyl alcohol) + CC(=O)CSCO
Broken: C-C in C=CCSCC(C)=O 95.5, O-O in OO (hydrogen peroxide) 50.1
Formed: C-O in C=CO (vinyl alcohol) 109.7, C-O in CC(=O)CSCO 89.6
ΔH = 145.6 - 199.3 = -53.7 kcal/mol